## Reaction enthalpies from bond strengths (computed, isolated molecules, 298.15 K, bond dissociation enthalpies in kJ/mol, machine-learned potential, ±2 kJ/mol)

N#CCOc1cccc(Cc2ccccc2)c1 + chloromethane, CCl → COc1cccc(Cc2ccccc2)c1 + N#CCCl; broken O-C in N#CCOc1cccc(Cc2ccccc2)c1 229.7, C-Cl in chloromethane, CCl 349.7; formed O-C in COc1cccc(Cc2ccccc2)c1 271.1, C-Cl in N#CCCl 297.3; ΔH 579.4 - 568.4 = 11.0 kJ/mol

N#CCOc1cccc(F)c1 + hydrogen chloride, Cl → N#CCOc1ccc(Cl)c(F)c1 + hydrogen, [H][H]; broken C-H in N#CCOc1cccc(F)c1 486.5, Cl-H in hydrogen chloride, Cl 431.1; formed C-Cl in N#CCOc1ccc(Cl)c(F)c1 406.0, H-H in hydrogen, [H][H] 435.4; ΔH 917.6 - 841.4 = 76.2 kJ/mol

N#CCOc1cccc(N)c1 + hydrogen chloride, Cl → N#CCOc1ccc(Cl)c(N)c1 + hydrogen, [H][H]; broken C-H in N#CCOc1cccc(N)c1 478.3, Cl-H in hydrogen chloride, Cl 431.1; formed C-Cl in N#CCOc1ccc(Cl)c(N)c1 414.3, H-H in hydrogen, [H][H] 435.4; ΔH 909.4 - 849.7 = 59.7 kJ/mol

N#CCOc1cccc([N+](=O)[O-])c1 + hydrogen bromide, Br → O=[N+]([O-])c1cccc(OCBr)c1 + hydrogen cyanide, C#N; broken C-C in N#CCOc1cccc([N+](=O)[O-])c1 471.3, Br-H in hydrogen bromide, Br 364.7; formed C-Br in O=[N+]([O-])c1cccc(OCBr)c1 285.4, C-H in hydrogen cyanide, C#N 528.3; ΔH 836.0 - 813.7 = 22.3 kJ/mol

N#Cc1cccc(OCC(F)(F)F)c1 + chloromethane, CCl → methane, C + N#Cc1cccc(OC(Cl)C(F)(F)F)c1; broken H-C in N#Cc1cccc(OCC(F)(F)F)c1 410.5, C-Cl in chloromethane, CCl 349.7; formed H-C in methane, C 438.0, C-Cl in N#Cc1cccc(OC(Cl)C(F)(F)F)c1 333.3; ΔH 760.2 - 771.3 = -11.1 kJ/mol